## Enthalpies of isomers of C9H11ClN8S2 (calculated, gas phase, 298.15 K, ±1.3 kJ/mol)

isomer	enthalpy above the lowest of these (kJ/mol)
CSC#C[C@H](CN)[C@@H](c1nnsc1N)n1nnnc1Cl	0.0
CSC#C[C@H](CN)[C@H](c1nnsc1N)n1nnnc1Cl	10.2